Calculated positions (Å), a relaxed molecule. Atoms in the order of the SMILES, hydrogens last

## CCC[C@H](CF)C(=O)O

atom x y z
C1 0.192 1.949 2.033
C2 -0.452 0.912 1.126
C3 0.587 0.062 0.408
C4 -0.027 -1.005 -0.503
C5 1.066 -1.835 -1.139
F6 0.505 -2.841 -1.910
C7 -0.828 -0.333 -1.593
O8 -0.356 0.372 -2.445
O9 -2.147 -0.583 -1.499
H10 0.812 1.472 2.793
H11 -0.558 2.551 2.543
H12 0.831 2.622 1.461
H13 -1.110 0.263 1.708
H14 -1.083 1.415 0.390
H15 1.234 0.703 -0.194
H16 1.221 -0.436 1.146
H17 -0.687 -1.656 0.071
H18 1.684 -1.218 -1.790
H19 1.682 -2.306 -0.373
H20 -2.565 -0.109 -2.230

Bonds of each atom but hydrogen, with their lengths:
C1: C2 1.521, H10 1.091, H11 1.089, H12 1.090
C2: C1 1.521, C3 1.522, H13 1.092, H14 1.092
C3: C2 1.522, C4 1.531, H15 1.092, H16 1.093
C4: C3 1.531, C5 1.513, C7 1.510, H17 1.090
C5: C4 1.513, F6 1.386, H18 1.089, H19 1.090
F6: C5 1.386
C7: C4 1.510, O8 1.202, O9 1.346
O8: C7 1.202
O9: C7 1.346, H20 0.966